Calculated enthalpies of isomers (gas phase, 298.15 K)

**C6H7NO2 (±0.8 kJ/mol)**

| isomer | enthalpy above the lowest of these (kJ/mol) |
| --- | --- |
| C#CCC/C(C=O)=N\O | 0.0 |
| C#CCC/C(C=O)=N/O | 15.4 |

**C8H12O (±0.8 kJ/mol)**

| isomer | enthalpy above the lowest of these (kJ/mol) |
| --- | --- |
| CC(=O)/C(C)=C/C1CC1 | 0.0 |
| CC(=O)/C(C)=C\C1CC1 | 13.7 |

**C12H16O4 (±3 kJ/mol)**

| isomer | enthalpy above the lowest of these (kJ/mol) |
| --- | --- |
| CO[C@@](O)(COC(C)=O)Cc1ccccc1 | 0.0 |
| COc1ccc(C[C@@H](CO)OC(C)=O)cc1 | 29.4 |
| CC(=O)OCOCOCc1ccc(C)cc1 | 45.1 |
| COc1ccc([C@@H](O)CC(=O)CCO)cc1 | 71.6 |
| COC(=O)COCOCc1ccc(C)cc1 | 73.6 |
| COC[C@@H](COc1ccccc1)OC(C)=O | 78.1 |

**C11H15FO2 (±1 kJ/mol)**

| isomer | enthalpy above the lowest of these (kJ/mol) |
| --- | --- |
| O[C@H](CCc1ccccc1)[C@@H](O)CF | 0.0 |
| O[C@@H](CF)[C@@H](O)CCc1ccccc1 | 0.1 |

**C15H21N5O2S (±1.4 kJ/mol)**

| isomer | enthalpy above the lowest of these (kJ/mol) |
| --- | --- |
| O/N=C/N[C@@H]1C[C@@H](NO)NCC[C@H]1Cc1ccc2ncsc2c1 | 0.0 |
| O/N=C/N[C@@H]1C[C@@H](NO)NCC[C@@H]1Cc1ccc2ncsc2c1 | 1.1 |
| O/N=C/N[C@@H]1C[C@H](NO)NCC[C@@H]1Cc1ccc2ncsc2c1 | 7.7 |
| O/N=C/N[C@@H]1C[C@H](NO)NCC[C@H]1Cc1ccc2ncsc2c1 | 12.1 |

**C11H9F2N (±1 kJ/mol)**

| isomer | enthalpy above the lowest of these (kJ/mol) |
| --- | --- |
| N#Cc1ccc([C@@H]2C[C@H]2C(F)F)cc1 | 0.0 |
| N#Cc1ccc([C@@H]2C[C@@H]2C(F)F)cc1 | 4.6 |

**C12H13NO2 (±1 kJ/mol)**

| isomer | enthalpy above the lowest of these (kJ/mol) |
| --- | --- |
| O=C(O)C/N=C/C=C/Cc1ccccc1 | 0.0 |
| O=C(O)C/N=C\C=C\Cc1ccccc1 | 3.1 |
| O=C(O)C/N=C/C=C\Cc1ccccc1 | 8.1 |
| O=C(O)C/N=C\C=C/Cc1ccccc1 | 15.1 |

**C10H6 (±1.9 kJ/mol)**

| isomer | enthalpy above the lowest of these (kJ/mol) |
| --- | --- |
| C#Cc1ccc(C#C)cc1 | 0.0 |
| C#Cc1cccc(C#C)c1 | 1.2 |
| C#Cc1ccccc1C#C | 2.8 |